# Computed vibrations (isolated molecules, harmonic)

## CC(=O)CC[C@@H](Cl)C(C)C, C8H15ClO

Frequencies (harmonic, cm-1): 33, 45, 69, 97, 112, 190, 212, 221, 230, 251, 283, 321, 390, 434, 465, 476, 532, 611, 659, 779, 804, 855, 932, 939, 965, 979, 988, 1014, 1066, 1107, 1124, 1158, 1192, 1214, 1226, 1250, 1298, 1324, 1366, 1371, 1389, 1409, 1410, 1412, 1426, 1456, 1472, 1474, 1486, 1496, 1501, 1513, 1520, 1771, 3012, 3034, 3037, 3042, 3045, 3050, 3080, 3101, 3112, 3115, 3116, 3117, 3121, 3124, 3164
Zero-point energy: 136.6 kcal/mol
Entropy at 298.15 K (vibrations below 60 cm^-1 counted as 60): 464.0 J/(mol K)
Rotational constants (GHz): 1.851, 0.599, 0.557

## CC(=O)CC[C@@H](Cl)C1CC1, C8H13ClO

Frequencies (harmonic, cm-1): 33, 46, 72, 101, 114, 162, 207, 245, 296, 325, 393, 438, 466, 474, 605, 673, 773, 785, 807, 840, 885, 934, 949, 962, 986, 1011, 1055, 1078, 1082, 1127, 1134, 1178, 1192, 1202, 1218, 1225, 1248, 1294, 1327, 1387, 1392, 1410, 1442, 1455, 1471, 1474, 1476, 1486, 1519, 1771, 3035, 3045, 3050, 3080, 3097, 3112, 3115, 3144, 3150, 3164, 3166, 3232, 3245
Zero-point energy: 122.7 kcal/mol
Entropy at 298.15 K (vibrations below 60 cm^-1 counted as 60): 447.0 J/(mol K)
Rotational constants (GHz): 1.668, 0.679, 0.558

## CC(=O)CC[C@@H](Cl)CCO, C7H13ClO2

Frequencies (harmonic, cm-1): 36, 57, 89, 96, 122, 155, 191, 232, 284, 308, 360, 390, 463, 479, 520, 565, 612, 690, 770, 813, 847, 909, 943, 966, 987, 1041, 1084, 1100, 1119, 1145, 1192, 1212, 1225, 1239, 1260, 1324, 1352, 1376, 1387, 1405, 1410, 1420, 1437, 1455, 1473, 1478, 1486, 1486, 1521, 1760, 3023, 3035, 3043, 3047, 3060, 3076, 3094, 3104, 3110, 3118, 3128, 3167, 3762
Zero-point energy: 123.0 kcal/mol
Entropy at 298.15 K (vibrations below 60 cm^-1 counted as 60): 451.9 J/(mol K)
Rotational constants (GHz): 1.219, 0.827, 0.557

## CC(=O)CC[C@@H](Cl)[S@](C)=O, C6H11ClO2S

Frequencies (harmonic, cm-1): 46, 51, 68, 115, 159, 182, 202, 214, 237, 260, 291, 329, 348, 412, 446, 475, 614, 668, 708, 777, 784, 843, 944, 955, 963, 988, 1005, 1081, 1093, 1120, 1189, 1204, 1225, 1250, 1324, 1337, 1382, 1386, 1416, 1459, 1462, 1469, 1476, 1482, 1487, 1770, 3036, 3042, 3051, 3059, 3104, 3115, 3120, 3126, 3156, 3164, 3175
Zero-point energy: 104.1 kcal/mol
Entropy at 298.15 K (vibrations below 60 cm^-1 counted as 60): 461.1 J/(mol K)
Rotational constants (GHz): 1.399, 0.698, 0.555

## CC(=O)CC[C@@H](N)Cl, C5H10ClNO

Frequencies (harmonic, cm-1): 37, 71, 118, 141, 219, 260, 294, 350, 400, 427, 471, 488, 602, 689, 763, 825, 852, 912, 955, 1004, 1046, 1071, 1158, 1182, 1210, 1242, 1267, 1336, 1366, 1384, 1406, 1443, 1460, 1473, 1486, 1489, 1668, 1776, 3031, 3044, 3071, 3082, 3107, 3115, 3131, 3166, 3519, 3618
Zero-point energy: 94.7 kcal/mol
Entropy at 298.15 K (vibrations below 60 cm^-1 counted as 60): 402.2 J/(mol K)
Rotational constants (GHz): 3.996, 0.793, 0.767

## CC(=O)CCC[C@@H](Cl)c1ccc([N+](=O)[O-])cc1, C12H14ClNO3

Frequencies (harmonic, cm-1): 22, 25, 41, 55, 58, 73, 122, 128, 137, 170, 175, 225, 273, 305, 338, 385, 393, 417, 445, 468, 524, 527, 529, 605, 631, 672, 696, 708, 761, 767, 828, 840, 855, 871, 876, 891, 928, 978, 990, 1002, 1017, 1035, 1050, 1092, 1118, 1124, 1133, 1167, 1186, 1200, 1233, 1256, 1281, 1292, 1334, 1340, 1346, 1364, 1385, 1387, 1398, 1405, 1451, 1470, 1479, 1483, 1495, 1502, 1534, 1584, 1649, 1656, 1761, 3034, 3042, 3049, 3059, 3082, 3101, 3111, 3118, 3132, 3164, 3184, 3201, 3235, 3235
Zero-point energy: 154.0 kcal/mol
Entropy at 298.15 K (vibrations below 60 cm^-1 counted as 60): 558.4 J/(mol K)
Rotational constants (GHz): 0.752, 0.199, 0.169